Reaction enthalpies from bond strengths (calculated, isolated molecules, 298.15 K, bond dissociation enthalpies in kJ/mol, machine-learned potential, ±2 kJ/mol):

c1cc2c([nH]1)CCCS2 + chlorine, ClCl -> Clc1cc2c([nH]1)CCCS2 + hydrogen chloride, Cl
Broken: C-H in c1cc2c([nH]1)CCCS2 500, Cl-Cl in chlorine, ClCl 242
Formed: C-Cl in Clc1cc2c([nH]1)CCCS2 425, H-Cl in hydrogen chloride, Cl 431
ΔH = 742 - 856 = -114 kJ/mol

c1cc2c([nH]1)CCN2 + hydrogen chloride, Cl -> Clc1cc2c([nH]1)CCN2 + hydrogen, [H][H]
Broken: C-H in c1cc2c([nH]1)CCN2 492, Cl-H in hydrogen chloride, Cl 431
Formed: C-Cl in Clc1cc2c([nH]1)CCN2 419, H-H in hydrogen, [H][H] 435
ΔH = 923 - 854 = 69 kJ/mol

c1cc2c([nH]1)CCS2 + hydrogen chloride, Cl -> ClC1Cc2[nH]ccc2S1 + hydrogen, [H][H]
Broken: C-H in c1cc2c([nH]1)CCS2 376, Cl-H in hydrogen chloride, Cl 431
Formed: C-Cl in ClC1Cc2[nH]ccc2S1 309, H-H in hydrogen, [H][H] 435
ΔH = 807 - 744 = 63 kJ/mol